**Calculated reaction energies (isolated molecules, 298.15 K, machine-learned potential, ±0.7 kcal/mol)**

reaction,type,ΔH (kcal/mol)
CC + CC(C)N1CCC(S)C1 → CC(C)(C)N1CCC(S)C1 + C,reverse of the exchange of groups with methane,-3.7
CC(C)(CCl)N1CCC(S)C1 + Cl → CC(C)(C)N1CCC(S)C1 + ClCl,reverse of the chlorination of a saturated carbon,28.1
CC(C)(CCl)N1CCC([N+](=O)[O-])C1 + Cl → CC(C)(C)N1CCC([N+](=O)[O-])C1 + ClCl,reverse of the chlorination of a saturated carbon,27.9
CC(C)(C)N1CC(Cl)C([N+](=O)[O-])C1 + Cl → CC(C)(C)N1CCC([N+](=O)[O-])C1 + ClCl,reverse of the chlorination of a saturated carbon,27.9
CC(C)C1(Cl)CCN(Br)C1 + Cl → CC(C)C1CCN(Br)C1 + ClCl,reverse of the chlorination of a saturated carbon,30.8
CC + CCC1CCN(Br)C1 → CC(C)C1CCN(Br)C1 + C,reverse of the exchange of groups with methane,-4.4
CC(C)C1CN(C#N)CC1Cl + Cl → CC(C)C1CCN(C#N)C1 + ClCl,reverse of the chlorination of a saturated carbon,29.6
CC + CCC1CCN(C#N)C1 → CC(C)C1CCN(C#N)C1 + C,reverse of the exchange of groups with methane,-4.4